Enthalpies of isomers (calculated, isolated molecules, 298.15 K, machine-learned potential, ±0.9 kJ/mol)

C7H12OS:

isomer,relative enthalpy (kJ/mol)
C/C(=C/[S@@](C)=O)C1CC1,0
C/C(=C\[S@@](C)=O)C1CC1,0

C9H15F2NO2:

isomer,relative enthalpy (kJ/mol)
OCN1[C@@H](C(F)F)C[C@]2(O)CCC[C@@H]12,33
OCN1[C@@H](C(F)F)C[C@@]2(O)CCC[C@H]12,39
OCN1[C@@H](C(F)F)C[C@@]2(O)CCC[C@@H]12,0
OCN1[C@@H](C(F)F)C[C@]2(O)CCC[C@H]12,4